Deprotonation enthalpies, calculated (gas phase, 298.15 K, ±2 kJ/mol)

Cc1ccc(C2=CC2CCO)cc1

ion formed               atom  deprotonation enthalpy (kJ/mol)
Cc1ccc(C2=CC2CC[O-])cc1  O     1547.3

Cc1ccc(C2C=C2CC#N)cc1

ion formed                 atom  deprotonation enthalpy (kJ/mol)
Cc1ccc(C2C=C2[CH-]C#N)cc1  C     1435.0